**Tautomeric equilibria, computed (gas phase, 298.15 K, machine-learned potential, ±0.5 kcal/mol)**

| tautomer A | tautomer B | ΔH (A to B) (kcal/mol) | ΔG (A to B) (kcal/mol) |
| --- | --- | --- | --- |
| N#Cc1c(S)cccc1S | N#CC1=C(S)C=CCC1=S | 23.6 | 23.3 |
| N#Cc1c(S)cccc1S | N#CC1=C(S)CC=CC1=S | 21.1 | 21.0 |
| N#Cc1c(S)cccc1S | N#CC1C(=S)C=CCC1=S | 34.8 | 34.6 |
| N#Cc1c(S)cccc1S | N#CC1C(=S)C=CC=C1S | 30.9 | 30.9 |